## Bond lengths and angles of CSc1ccc(O)o1 (calculated, isolated molecules, atoms numbered as in the SMILES, hydrogens last)

bond	length (Å)
C1-S2	1.810
S2-C3	1.726
C3:C4	1.357
C4:C5	1.433
C5:C6	1.358
C6-O7	1.340
C6:O8	1.338
O8:C3	1.388

angle	value (degrees)
C1-S2-C3	100.6
S2-C3-C4	132.4
S2-C3-O8	118.2
C4-C3-O8	109.2
C3-C4-C5	107.3
C4-C5-C6	104.7
C5-C6-O7	134.4
C5-C6-O8	112.4
O7-C6-O8	113.2
C6-O8-C3	106.3